# Computed tautomeric equilibria (gas phase, 298.15 K, machine-learned potential, ±0.7 kcal/mol)

tautomer A: tautomer B, ΔH (A to B) (kcal/mol), ΔG (A to B) (kcal/mol)
- CS(=O)CNC(O)=CC(C)(C)C: CS(=O)CNC(=O)CC(C)(C)C, -23.8, -24.4
- CS(=O)CN=C(O)CC(C)(C)C: CS(=O)CNC(=O)CC(C)(C)C, -9.5, -10.2
- O=C(O)C1=CCCN(C(F)F)C2=C1NNC=N2: O=C(O)C1CCCN(C(F)F)c2ncnnc21, -26.1, -25.3
- OC(O)=C1CCCN(C(F)F)c2ncnnc21: O=C(O)C1CCCN(C(F)F)c2ncnnc21, -7.4, -7.7
- O=C(O)C1=CCCN(C(F)F)C2=C1NN=CN2: O=C(O)C1CCCN(C(F)F)c2ncnnc21, -24.4, -23.6
- O=C(O)C1=C2NN=CN=C2N(C(F)F)CCC1: O=C(O)C1CCCN(C(F)F)c2ncnnc21, -3.9, -3.8
- CC(O)=NN1CC1c1ccc(C#N)cc1: CC(=O)NN1CC1c1ccc(C#N)cc1, -0.5, -1.2
- C=C(O)NN1CC1c1ccc(C#N)cc1: CC(=O)NN1CC1c1ccc(C#N)cc1, -21.2, -22.0